Calculated conformers (isolated molecules, atoms numbered as in the SMILES, hydrogens last, ±0.004 eV):

C[Si](C)(C)[C@H]1CCC[C@]1(CCO)/N=N/[C@]1(F)NCC[C@@H]2NCN[C@@H]21

conformer	shape	relative energy (eV)
1	C1-Si2-C5-C6 -168°; C8-C9-C10-C11 -68°; C9-C10-C11-O12 -107°; C10-C11-O12-H45 65°; C8-C9-N13-N14 20°; hydrogen bond O12-H···N23 1.88 Å	0.000
2	C1-Si2-C5-C6 51°; C8-C9-C10-C11 -172°; C9-C10-C11-O12 86°; C10-C11-O12-H45 -84°; C8-C9-N13-N14 2°; hydrogen bond O12-H···N23 1.91 Å	0.031
3	C1-Si2-C5-C6 56°; C8-C9-C10-C11 -62°; C9-C10-C11-O12 172°; C10-C11-O12-H45 65°; C8-C9-N13-N14 -125°	0.180
4	C1-Si2-C5-C6 -72°; C8-C9-C10-C11 -60°; C9-C10-C11-O12 179°; C10-C11-O12-H45 -64°; C8-C9-N13-N14 -150°	0.196
5	C1-Si2-C5-C6 172°; C8-C9-C10-C11 -179°; C9-C10-C11-O12 -168°; C10-C11-O12-H45 -65°; C8-C9-N13-N14 98°	0.204

C[Si](C)(C)[C@H]1CCC[C@]1(CN1CCCOC1)C(=O)O

conformer	shape	relative energy (eV)
1	C1-Si2-C5-C6 56°; C8-C9-C10-N11 -61°; C9-C10-N11-C12 -139°; C8-C9-C17-O18 -103°; C9-C17-O19-H46 10°; C10 on N11 axial; hydrogen bond O19-H···N11 1.75 Å	0.000
2	C1-Si2-C5-C6 169°; C8-C9-C10-N11 -71°; C9-C10-N11-C12 98°; C8-C9-C17-O18 -7°; C9-C17-O19-H46 178°; C10 on N11 axial	0.057
3	C1-Si2-C5-C6 180°; C8-C9-C10-N11 -57°; C9-C10-N11-C12 -126°; C8-C9-C17-O18 139°; C9-C17-O19-H46 -178°; C10 on N11 equatorial	0.077
4	C1-Si2-C5-C6 53°; C8-C9-C10-N11 -75°; C9-C10-N11-C12 59°; C8-C9-C17-O18 2°; C9-C17-O19-H46 -172°; C10 on N11 axial	0.206
5	C1-Si2-C5-C6 -62°; C8-C9-C10-N11 48°; C9-C10-N11-C12 -89°; C8-C9-C17-O18 -146°; C9-C17-O19-H46 176°; C10 on N11 equatorial	0.267

C[Si](C)(C)[C@H]1CCC[C@@]1(CN1CCCOC1)C(=O)O

conformer	shape	relative energy (eV)
1	C1-Si2-C5-C6 -58°; C8-C9-C10-N11 47°; C9-C10-N11-C12 68°; C8-C9-C17-O18 15°; C9-C17-O19-H46 -176°; C10 on N11 equatorial	0.000
2	C1-Si2-C5-C6 -23°; C8-C9-C10-N11 67°; C9-C10-N11-C12 -86°; C8-C9-C17-O18 91°; C9-C17-O19-H46 -9°; hydrogen bond O19-H···N11 1.72 Å	0.085
3	C1-Si2-C5-C6 30°; C8-C9-C10-N11 -157°; C9-C10-N11-C12 168°; C8-C9-C17-O18 116°; C9-C17-O19-H46 178°; C10 on N11 equatorial	0.087
4	C1-Si2-C5-C6 -171°; C8-C9-C10-N11 92°; C9-C10-N11-C12 167°; C8-C9-C17-O18 -6°; C9-C17-O19-H46 177°; C10 on N11 equatorial	0.121
5	C1-Si2-C5-C6 170°; C8-C9-C10-N11 -144°; C9-C10-N11-C12 164°; C8-C9-C17-O18 -136°; C9-C17-O19-H46 179°; C10 on N11 equatorial	0.126